Isomers (computed, isolated molecules, 298.15 K, ±0.5 kcal/mol)

C14H14O

| isomer | relative enthalpy (kcal/mol) |
| --- | --- |
| Cc1ccc(-c2cccc(CO)c2)cc1 | 0.0 |
| Cc1ccc([C@H](O)c2ccccc2)cc1 | 1.6 |
| CCc1ccc(Oc2ccccc2)cc1 | 8.0 |
| COc1ccc(Cc2ccccc2)cc1 | 10.8 |
| OCc1ccc2cccc(C3CC3)c2c1 | 18.0 |
| C=CCc1ccc(Cc2ccccc2)o1 | 27.3 |
| Cc1ccc(-c2ccc(C3CC3)o2)cc1 | 27.6 |
| C1=C[C@H]2C=C(Oc3ccccc3)[C@@H](C1)C2 | 34.6 |
| C#C[C@H]1CC[C@H](Cc2ccccc2)C1=O | 40.6 |
| C#C[C@H]1C=CCC[C@@H]1Oc1ccccc1 | 58.2 |
| CC#C/C=C\[C@H]1C[C@@H]1Oc1ccccc1 | 76.5 |
| C#C/C=C\[C@H]1C[C@@H]1c1ccc(OC)cc1 | 81.6 |

C16H19F3N2O3

| isomer | relative enthalpy (kcal/mol) |
| --- | --- |
| CC(=O)c1cc(N)c(CO[C@H]2CCC[C@@H]2C(F)(F)F)c(/C=N/O)c1 | 0.0 |
| CC(=O)c1cc(N)c(CO[C@H]2CCC[C@@H]2C(F)(F)F)c(/C=N\O)c1 | 1.9 |
| CC(=O)c1cc(N)c(CO[C@H]2CCC[C@H]2C(F)(F)F)c(/C=N/O)c1 | 2.3 |
| CC(=O)c1cc(N)c(CO[C@H]2CCC[C@H]2C(F)(F)F)c(/C=N\O)c1 | 4.1 |